Reaction enthalpies from bond strengths (computed, isolated molecules, 298.15 K, bond dissociation enthalpies in kJ/mol, machine-learned potential, ±2 kJ/mol)

COc1coc(CN)n1 + CCl (chloromethane) → C (methane) + COc1coc(C(N)Cl)n1; broken H-C in COc1coc(CN)n1 327, C-Cl in CCl (chloromethane) 350; formed H-C in C (methane) 438, C-Cl in COc1coc(C(N)Cl)n1 271; ΔH 677 - 709 = -32 kJ/mol

COc1cocn1 + OO (hydrogen peroxide) → COc1coc(O)n1 + O (water); broken C-H in COc1cocn1 497, O-O in OO (hydrogen peroxide) 210; formed C-O in COc1coc(O)n1 510, H-O in O (water) 496; ΔH 707 - 1006 = -299 kJ/mol

COc1nc(C)co1 + C (methane) → Cc1coc(C)n1 + CO (methanol); broken C-O in COc1nc(C)co1 471, C-H in C (methane) 438; formed C-C in Cc1coc(C)n1 474, O-H in CO (methanol) 438; ΔH 909 - 912 = -3 kJ/mol

COc1nc(C=O)co1 + O (water) → O=Cc1coc(O)n1 + CO (methanol); broken C-O in COc1nc(C=O)co1 476, O-H in O (water) 496; formed C-O in O=Cc1coc(O)n1 512, O-H in CO (methanol) 438; ΔH 972 - 950 = 22 kJ/mol

COc1nc(CN)co1 + [H][H] (hydrogen) → NCc1coc(O)n1 + C (methane); broken O-C in COc1nc(CN)co1 233, H-H in [H][H] (hydrogen) 435; formed O-H in NCc1coc(O)n1 324, C-H in C (methane) 438; ΔH 668 - 762 = -94 kJ/mol